Isomers, computed (isolated molecules, 298.15 K)

**C14H13N (±0.7 kcal/mol)**

isomer	enthalpy above the lowest of these (kcal/mol)
N#Cc1ccc(/C=C/C=C/C2CC2)cc1	51.4
C#CCc1ccc(Cc2ccccc2)[nH]1	49.8
CC#Cc1ccc(Cc2ccccc2)[nH]1	43.1
N#CC/C=C/C=C/C=C/c1ccccc1	41.1
Cc1ccc(/C=C/C=C/C=C\C#N)cc1	36.9
c1ccc(-c2ncccc2C2CC2)cc1	28.2
C=C[C@H](c1ccccc1)c1ccncc1	25.2
C=CCc1cccnc1-c1ccccc1	22.0
Cc1cccc(/C=C/c2ccncc2)c1	16.3
N/C=C\c1cccc(-c2ccccc2)c1	12.1
Nc1ccc(/C=C/c2ccccc2)cc1	11.6
CC(C)c1ccc2cccc(C#N)c2c1	0.0

**C8H8OS (±0.2 kcal/mol)**

isomer	enthalpy above the lowest of these (kcal/mol)
O=C/C=C\Cc1cccs1	2.8
O=C/C=C/Cc1cccs1	0.0